Computed isomers (gas phase, 298.15 K, ±0.8 kJ/mol)

**C4H7F3N2O**

isomer: ΔH relative to the lowest isomer listed (kJ/mol)
- NC[C@H]1C[N@]1OC(F)(F)F: 0.0
- NC[C@H]1C[N@@]1OC(F)(F)F: 6.3

**C7H9Cl**

- C=C(C)/C=C/C(=C)Cl: 0.0
- C=C(C)/C=C\C(=C)Cl: 31.3